# Geometry (calculated, gas phase, Å, at the energy minimum)

17
C6H10S
C -0.4850 -0.4006 1.7034
H -1.0999 0.2480 -3.2573
C 2.0894 0.2860 1.0019
H -0.6165 -2.3030 0.6374
H 3.1486 0.2266 1.2394
C -0.6626 -1.2325 0.4795
C -0.8694 0.6125 -1.1907
H -1.1115 -0.7731 2.5134
H -0.7343 0.6463 1.5441
S 1.2084 -0.5140 2.3510
C -0.8150 -0.7796 -0.7759
H 1.8022 1.3323 0.9165
C -1.0138 0.9843 -2.4690
H 1.9033 -0.2270 0.0609
H -1.0495 2.0254 -2.7524
H -0.9088 -1.5105 -1.5714
H -0.7856 1.3789 -0.4308
SMILES: C=C/C=C\CSC

30
C13H13F3O
H 3.5088 3.7827 -1.8610
H -2.9223 -1.1442 -0.9578
H -4.2579 -2.4961 0.6169
H 5.0260 1.8162 -1.8690
C 4.3508 2.0070 -2.7098
C -0.6809 0.1886 -0.4922
C -1.7981 -1.4736 2.7131
H -1.4933 -1.5588 3.7464
O 3.9596 0.7943 -3.3249
C -2.9536 -2.1196 2.2758
F -3.8215 -2.3897 4.4432
H -0.1666 -0.2111 2.1881
H 4.9040 2.5616 -3.4647
C 2.4031 2.0968 -1.1621
F -4.9656 -3.2181 2.8150
C -1.0520 -0.7155 1.8286
C -1.4395 -0.5885 0.4873
C 3.1504 2.8205 -2.2346
H 1.0155 0.6964 0.6600
H 2.8948 2.0032 -0.1972
H 0.7080 1.6016 -2.2946
F -3.1315 -4.1573 3.4346
C 0.5148 0.7734 -0.2987
H -1.1394 0.2780 -1.4717
C -2.6050 -1.2381 0.0722
C -3.3591 -2.0018 0.9541
H 3.3726 0.3362 -2.7171
C 1.2056 1.5150 -1.3334
H 2.4960 3.0101 -3.0862
C -3.7238 -2.9690 3.2398
SMILES: OCC/C=C/C=C/c1ccc(C(F)(F)F)cc1

30
C13H13F3O
C -3.8728 2.2792 -0.2694
C 3.4839 -1.5642 0.1929
H -3.4435 0.1905 -0.4303
C 4.5388 -1.7141 -2.0797
C -3.9595 0.8511 0.2657
H -4.0449 1.0026 2.4633
H 2.4716 -1.3934 2.0714
C 1.2755 -0.5969 0.4792
C -3.3821 0.7490 1.6440
C -1.0751 0.0778 0.9978
C -2.1126 0.4230 1.9495
C 2.2927 -0.6976 -1.7158
F 4.8243 -0.7536 -2.9685
C 3.4190 -1.3117 -1.1699
F 4.2316 -2.8112 -2.7888
F 5.6636 -1.9847 -1.4111
H 0.3787 0.1568 -1.3315
H 0.4011 -0.2812 2.4377
H 4.3593 -2.0337 0.6158
H -5.0087 0.5509 0.2864
H 2.2554 -0.4871 -2.7752
H -4.4090 2.9618 0.3971
H -2.0949 2.6357 0.4097
H -1.8242 0.4093 2.9949
O -2.5321 2.6989 -0.4443
C 1.2343 -0.3422 -0.8989
H -1.3290 0.0982 -0.0539
C 0.1742 -0.2488 1.3766
C 2.4191 -1.2007 1.0081
H -4.3347 2.3364 -1.2527
SMILES: OCC/C=C\C=C\c1ccc(C(F)(F)F)cc1

25
C7H4F2N10O2
N 0.1347 0.5358 -1.4928
F -0.3995 3.0935 2.2057
N -0.0560 -0.2237 2.8472
N -0.8224 -3.4747 0.3995
C -0.8332 -3.4597 1.6972
N -1.1363 -4.6833 2.2444
H -0.3516 -1.4726 -0.0844
O -0.5943 -2.4411 2.5141
N -0.2109 -0.8822 0.7230
C -0.2939 -1.2106 2.0268
N 0.7291 3.0608 -3.9117
C 0.3200 1.3157 -2.6329
N -1.3149 -5.4658 1.2808
F 1.7251 2.6141 2.1533
C 0.2033 0.8385 2.0252
N 0.2179 0.8545 -3.8638
O -1.1319 -4.7658 0.0984
H 0.7642 3.2376 -1.8580
N 0.2950 1.2066 -0.4309
C 0.5206 2.1765 2.5987
C 0.4773 1.9594 -4.6059
H 0.5381 2.1391 3.6853
N 0.6231 2.6266 -2.6434
C 0.1145 0.4600 0.7051
H 0.4821 1.9609 -5.6809
SMILES: FC(F)c1nc(Oc2nnon2)[nH]c1/N=N/c1ncn[nH]1